Computed conformers (gas phase, atoms numbered as in the SMILES, hydrogens last, machine-learned potential, ±0.004 eV)

**CS[C@H](O)[C@H]1CO[C@@]2(Oc3c[nH]cn3)OC[C@@H]([N+](=O)[O-])C[C@@]12NN**

conformer: shape | ΔE (eV)
1: C1-S2-C3-O4 -64°; S2-C3-O4-H29 -94°; S2-C3-C5-C6 -55°; O7-C8-O9-C10 135°; C8-O9-C10-C11 -106°; O7 on C8 axial; O9 on C8 equatorial; N18 on C17 equatorial; N23 on C22 axial; C5 on C22 equatorial; hydrogen bond N24-H···N14 2.14 Å | 0.000
2: C1-S2-C3-O4 65°; S2-C3-O4-H29 46°; S2-C3-C5-C6 -176°; O7-C8-O9-C10 41°; C8-O9-C10-C11 78°; O7 on C8 axial; O9 on C8 equatorial; N18 on C17 equatorial; N23 on C22 axial; C5 on C22 equatorial | 0.037
3: C1-S2-C3-O4 -60°; S2-C3-O4-H29 -51°; S2-C3-C5-C6 179°; O7-C8-O9-C10 -31°; C8-O9-C10-C11 113°; hydrogen bond N23-H···N14 2.10 Å | 0.106
4: C1-S2-C3-O4 -61°; S2-C3-O4-H29 -57°; S2-C3-C5-C6 179°; O7-C8-O9-C10 42°; C8-O9-C10-C11 79°; O7 on C8 axial; O9 on C8 equatorial; N18 on C17 equatorial; N23 on C22 axial; C5 on C22 equatorial | 0.108
5: C1-S2-C3-O4 -61°; S2-C3-O4-H29 -46°; S2-C3-C5-C6 78°; O7-C8-O9-C10 -33°; C8-O9-C10-C11 110°; hydrogen bond N23-H···N14 2.10 Å | 0.126

**CS[C@H](O)[C@@H]1CO[C@]2(Oc3c[nH]cn3)OC[C@H]([N+](=O)[O-])C[C@]12NN**

1: C1-S2-C3-O4 -61°; S2-C3-O4-H29 -128°; S2-C3-C5-C6 -64°; O7-C8-O9-C10 35°; C8-O9-C10-C11 -104°; hydrogen bond N23-H···N14 2.04 Å | 0.000
2: C1-S2-C3-O4 -65°; S2-C3-O4-H29 -47°; S2-C3-C5-C6 -58°; O7-C8-O9-C10 -43°; C8-O9-C10-C11 -80°; O7 on C8 axial; O9 on C8 equatorial; N18 on C17 equatorial; N23 on C22 axial; C5 on C22 equatorial; hydrogen bond N24-H···O4 2.01 Å | 0.124
3: C1-S2-C3-O4 65°; S2-C3-O4-H29 -100°; S2-C3-C5-C6 -57°; O7-C8-O9-C10 15°; C8-O9-C10-C11 -101°; hydrogen bond N24-H···N14 2.17 Å | 0.245
4: C1-S2-C3-O4 -65°; S2-C3-O4-H29 -48°; S2-C3-C5-C6 -65°; O7-C8-O9-C10 -58°; C8-O9-C10-C11 -5° | 0.257
5: C1-S2-C3-O4 66°; S2-C3-O4-H29 46°; S2-C3-C5-C6 -53°; O7-C8-O9-C10 -57°; C8-O9-C10-C11 -9°; hydrogen bond N24-H···O4 1.96 Å | 0.265